Interaction energies (calculated, isolated molecules, molecules kept rigid in the shapes that they have in contact, zero with the same shapes far apart, machine-learned potential, ±0.004 eV):

CNC(C)=O and COC, H···O:

distance (Å): interaction energy (eV)
1.55: -0.100
1.75: -0.252
1.95: -0.285
2.15: -0.268
2.35: -0.235
2.65: -0.181
2.95: -0.137
3.45: -0.088
3.95: -0.058
4.95: -0.030
5.95: -0.017
7.95: -0.008

CC(C)C1=CC1 and C=C, C···C:

3.21: -0.044
3.41: -0.089
3.61: -0.099
3.81: -0.093
4.01: -0.081
4.31: -0.062
4.61: -0.045
5.11: -0.026
5.61: -0.015
6.61: -0.006
7.61: -0.003
9.61: -0.001

NC(N)=[NH2+] and c1ccc2[nH]ccc2c1, H···C:

1.86: -0.602
2.06: -0.855
2.26: -0.914
2.46: -0.877
2.66: -0.801
2.96: -0.669
3.26: -0.550
3.76: -0.398
4.26: -0.296
5.26: -0.176
6.26: -0.111
8.26: -0.053

CB(C)CCF and S, C···S:

3.51: -0.059
3.71: -0.121
3.91: -0.135
4.11: -0.127
4.31: -0.111
4.61: -0.085
4.91: -0.064
5.41: -0.039
5.91: -0.025
6.91: -0.011
7.91: -0.006
9.91: -0.002

C[S@@](=O)/C=C/Br and CC=O, S···C:

2.99: -0.160
3.19: -0.260
3.39: -0.284
3.59: -0.270
3.79: -0.241
4.09: -0.192
4.39: -0.149
4.89: -0.097
5.39: -0.065
6.39: -0.032
7.39: -0.017
9.39: -0.007

[SiH3]OCBr and S, Br···S:

3.69: -0.095
3.89: -0.142
4.09: -0.153
4.29: -0.146
4.49: -0.131
4.79: -0.106
5.09: -0.082
5.59: -0.053
6.09: -0.034
7.09: -0.015
8.09: -0.008
10.09: -0.002